Computed geometry (gas phase, Å, at the energy minimum)

27
C9H15NO2
C -1.0381 -0.1205 -0.1884
H -0.7996 -2.6898 -0.7524
H -0.8825 1.9947 -0.4947
H -0.6280 -1.8020 2.6764
C -0.9235 -0.9404 2.0813
H 2.6108 0.9225 -1.3134
C -1.1046 -2.4655 0.2688
C 1.5207 0.9483 -1.2789
H 1.1937 1.7445 -1.9532
C 1.0328 1.2674 0.1387
C -0.5495 -0.3861 -1.6085
H 1.1937 -0.5702 -2.8118
H 1.3593 -1.1949 -1.1527
H -2.0055 -0.7877 2.2088
C -0.4871 1.2540 0.2043
O 0.9685 3.5095 1.0094
N -0.5590 -1.1835 0.6940
O -1.3126 -0.5051 -2.5405
H -2.2034 -2.4812 0.3040
H 1.4359 0.4984 0.8090
H -0.4035 -0.0698 2.4734
H -0.7240 -3.2508 0.9187
H -2.1372 -0.0897 -0.2179
C 0.9524 -0.3895 -1.7670
H 2.7151 2.6543 0.5124
C 1.6136 2.5789 0.5914
H -0.8384 1.5544 1.1889
SMILES: CN(C)[C@H]1C[C@H](C=O)CCC1=O

20
C9H9NO
H 2.6895 -1.1208 0.6314
H -1.7414 1.5989 2.3418
H 1.1274 0.6889 -2.0806
H -3.2381 -0.8495 -0.8365
H -0.9989 -0.8492 -1.8843
C -2.4239 -0.3134 -0.3699
C 1.9512 -1.6572 0.0314
C 2.2366 1.1814 -0.3933
H 2.3369 -2.6388 -0.2222
H 0.4905 1.6036 1.2907
C -0.3241 1.0669 0.8234
C -1.1700 -0.3090 -0.9627
H -3.6110 0.3748 1.2829
H 1.0270 -1.7621 0.6016
C 1.2336 0.3207 -1.0602
O 1.7211 -0.9943 -1.2039
C -2.6336 0.3757 0.8224
C -0.1140 0.3822 -0.3673
N 3.0262 1.8368 0.1393
C -1.5849 1.0644 1.4159
SMILES: CO[C@H](C#N)c1ccccc1